# Cube of single atoms of C, C19, computed

Start (Å):
C (0.01, 0.05, 0.07); C (1.55, 0.08, 0.04); C (2.93, 0.02, 0.06); C (3.12, 1.24, -0.02); C (3.05, 2.81, -0.09); C (1.82, 3.20, 0.03); C (0.43, 3.17, -0.08); C (0.12, 2.18, -0.04); C (0.07, -0.10, 2.28); C (2.27, 0.06, 3.21); C (3.16, 0.42, 3.18); C (3.06, 2.04, 3.01); C (2.85, 3.04, 3.04); C (1.42, 3.10, 3.21); C (-0.08, 2.93, 3.10); C (-0.02, 1.60, 3.10); C (3.16, 0.07, 1.40); C (3.19, 3.19, 1.55); C (-0.04, 3.07, 1.63)

Relaxed: C19
Energy released: 1036 kcal/mol, ±2%

Relaxed positions (Å):
C 0.23 0.77 -0.25
C 1.26 0.07 -0.29
C 2.59 0.07 0.00
C 3.40 1.25 0.21
C 3.15 2.61 0.29
C 1.98 3.42 0.33
C 0.61 3.18 0.31
C -0.21 2.02 0.11
C 0.85 0.38 3.61
C 1.94 -0.14 3.14
C 3.09 0.42 2.58
C 3.31 1.77 2.96
C 2.59 2.93 2.76
C 1.26 3.19 3.04
C 0.06 2.52 2.70
C -0.04 1.23 3.22
C 3.36 0.25 1.20
C 2.91 3.46 1.42
C -0.26 2.76 1.33

# Cube of single atoms of N, N18

Start (Å):
N (1.39, 0.03, -0.04); N (2.69, -0.01, -0.02); N (2.76, 1.15, 0.06); N (2.72, 2.41, 0.01); N (1.80, 2.79, -0.10); N (0.46, 2.76, -0.07); N (0.08, 1.95, -0.02); N (-0.06, -0.09, 2.07); N (1.96, -0.03, 2.88); N (2.87, 0.40, 2.89); N (2.78, 1.72, 2.74); N (2.59, 2.79, 2.76); N (1.18, 2.84, 2.75); N (-0.05, 2.68, 2.84); N (-0.11, 1.31, 2.75); N (2.86, 0.15, 1.45); N (2.82, 2.77, 1.33); N (0.03, 2.76, 1.41)

Relaxed: 3 N3, 4 N2 (nitrogen) and N
Energy released: 69.8 eV, ±2%

# Cube of single atoms of O, O19

Start (Å):
O (0.07, 0.04, 0.08); O (1.26, -0.07, -0.10); O (2.66, 0.02, 0.01); O (2.60, 1.09, -0.04); O (2.66, 2.26, 0.01); O (1.56, 2.59, -0.01); O (0.34, 2.60, -0.03); O (0.07, 1.74, -0.07); O (-0.13, 0.02, 1.95); O (1.81, -0.04, 2.61); O (2.67, 0.34, 2.62); O (2.69, 1.70, 2.61); O (2.45, 2.51, 2.66); O (1.15, 2.61, 2.49); O (0.09, 2.45, 2.54); O (0.11, 1.28, 2.58); O (2.60, -0.07, 1.32); O (2.68, 2.54, 1.25); O (-0.01, 2.58, 1.28)

Relaxed: 2 O3, 6 O2 (oxygen) and O
Energy released: 2574 kcal/mol, ±2%

Relaxed positions (Å):
O (-0.94, -1.13, -0.32); O (0.15, -0.78, -0.72); O (3.15, -0.55, -0.24); O (2.96, 0.68, -0.48); O (4.24, 3.47, 0.04); O (1.16, 3.27, -0.29); O (-1.61, 2.92, -1.68); O (-1.73, 1.78, -1.30); O (0.31, 0.52, 2.05); O (2.35, -1.29, 3.98); O (3.55, -1.25, 4.01); O (3.17, 1.83, 3.49); O (2.75, 3.02, 3.56); O (2.06, 3.44, 2.57); O (-1.10, 3.89, 2.50); O (0.23, 0.96, 3.17); O (3.08, -0.92, 0.97); O (4.71, 2.96, 1.02); O (-1.14, 3.36, 1.41)

# Tree of single atoms of O and Si, Si6O6

Start (Å):
O 0.02 -0.03 0.07
Si 0.07 1.57 -0.12
O -0.07 3.18 0.00
Si 0.01 4.62 0.04
O 0.04 6.20 -0.00
Si -0.05 7.76 0.05
O -3.23 3.27 -0.02
Si -1.65 2.79 -0.01
O 1.62 2.74 -0.01
Si 3.43 3.23 -0.04
O -2.29 6.04 -0.08
Si 2.27 6.05 -0.05

Relaxed: Si6O6
Energy released: 506 kcal/mol, ±2%

# Wheel of single atoms of C and N, C22N4

Start (Å):
C 4.45 -0.02 0.02
C 4.21 1.51 0.04
C 3.22 2.70 -0.05
C 2.20 3.86 -0.04
C 0.83 4.29 0.04
C -0.67 4.18 0.04
C -2.23 4.02 0.12
C -3.23 2.76 0.04
C -4.12 1.33 -0.07
C -4.49 0.02 0.04
C -4.04 -1.43 -0.04
C -3.41 -2.73 -0.04
C -2.22 -3.90 0.11
C -0.75 -4.29 0.12
C 0.82 -4.33 0.08
C 2.13 -3.79 -0.08
C 3.33 -2.84 -0.01
C 4.16 -1.54 0.13
N -1.53 0.05 -0.08
N -0.05 0.04 -0.01
N 1.56 0.02 0.11
N 2.94 -0.04 -0.04
C 0.02 -2.91 -0.03
C 0.02 -1.41 -0.03
C 0.05 1.55 0.07
C -0.06 2.95 -0.07

Relaxed: C22N4
Energy released: 38.5 eV, ±2%

Relaxed positions (Å):
C (3.16, 0.06, -0.37); C (3.80, 1.24, 0.21); C (3.15, 2.33, 0.36); C (2.09, 3.09, 0.37); C (0.84, 3.09, -0.11); C (-0.58, 3.14, -0.02); C (-1.70, 3.18, 0.72); C (-2.63, 2.36, 1.08); C (-3.31, 1.36, 1.47); C (-3.44, 0.04, 1.57); C (-3.27, -1.19, 1.54); C (-2.54, -2.27, 1.22); C (-1.67, -3.04, 0.80); C (-0.45, -3.15, 0.14); C (0.92, -3.27, 0.10); C (2.18, -3.51, 0.66); C (2.83, -2.37, 0.36); C (3.26, -1.22, 0.11); N (-2.19, -0.28, -1.42); N (-1.02, -0.14, -1.44); N (1.04, 0.07, -1.43); N (2.22, 0.55, -1.22); C (0.26, -2.25, -0.69); C (0.21, -1.02, -1.21); C (-0.02, 1.02, -1.53); C (0.03, 2.20, -0.91)

Heated to 2200 K, 1.5 ps at each temperature: C22N2 and N2 (nitrogen)

# Wheel of single atoms of C and O, C13O14

Start (Å):
O 3.76 -0.01 0.09
C 3.53 1.40 -0.02
O 2.85 2.36 -0.10
C 2.02 3.33 -0.12
O 0.64 3.60 -0.09
C -0.65 3.69 -0.07
O -1.80 3.26 -0.02
C -2.72 2.34 -0.03
O -3.40 1.26 -0.06
C -3.81 0.01 -0.02
O -3.48 -1.27 0.04
C -2.86 -2.42 -0.05
O -1.97 -3.43 -0.01
C -0.73 -3.69 0.09
O 0.70 -3.63 0.08
C 1.87 -3.14 0.06
O 2.81 -2.27 0.10
C 3.36 -1.20 -0.03
O -2.60 -0.05 -0.16
C -1.26 0.13 0.03
O -0.05 0.12 0.11
C 1.19 -0.02 -0.06
O 2.63 0.03 -0.04
C -0.08 -2.57 0.04
O 0.03 -1.27 0.11
C -0.03 1.30 -0.08
O -0.04 2.46 0.02

Relaxed: 3 CO2, 2 C2O and 6 CO
Energy released: 2554 kcal/mol, ±2%

Relaxed positions (Å):
O 4.66 -0.38 0.65
C 4.90 2.78 -0.25
O 3.82 2.93 0.02
C 3.89 6.40 -0.23
O 2.77 6.52 -0.29
C -0.04 4.71 0.41
O -3.32 4.18 0.88
C -4.07 3.29 0.82
O -4.83 2.42 0.76
C -5.05 -0.82 -0.51
O -4.01 -5.51 -0.01
C -3.40 -4.57 -0.28
O -2.82 -3.60 -0.56
C -0.74 -4.53 0.03
O 1.86 -5.05 0.53
C 2.81 -5.57 0.87
O 3.22 -2.20 0.65
C 3.94 -1.29 0.65
O -3.97 -0.57 -0.30
C -1.77 1.29 0.58
O -0.78 0.39 0.53
C 1.88 0.36 -2.26
O 2.09 0.34 -1.15
C -0.22 -3.33 -0.35
O 0.27 -2.31 -0.65
C -1.22 0.76 -0.69
O 0.02 3.68 -0.04

Heated to 2200 K, 1.5 ps at each temperature: 3 CO2, C2O, 7 CO (carbon monoxide) and C